# Calculated tautomers (gas phase, 298.15 K, from a machine-learned potential, ±0.4 kcal/mol)

tautomer A	tautomer B	ΔH (A to B) (kcal/mol)	ΔG (A to B) (kcal/mol)
CC(O)=CC(N)CN	CC(=O)CC(N)CN	-6.0	-7.3
C=C(O)CC(N)CN	CC(=O)CC(N)CN	-8.1	-9.9